Computed positions (Å), relaxed molecules. Atoms in the order of the SMILES, hydrogens last

CP(C)CSCc1ccc(C(F)(F)F)cc1

atom  x (Å)   y (Å)   z (Å)
C1    -4.214  -0.378  -0.884
P2    -2.721  0.186   0.017
C3    -3.059  -0.537  1.671
C4    -1.530  -1.094  -0.582
S5    -0.988  -0.829  -2.284
C6    -0.071  0.728   -2.087
C7    1.042   0.628   -1.087
C8    2.180   -0.137  -1.360
C9    3.200   -0.239  -0.430
C10   3.089   0.421   0.794
C11   4.200   0.275   1.789
F12   5.389   0.580   1.251
F13   4.296   -0.985  2.239
F14   4.035   1.061   2.856
C15   1.964   1.177   1.083
C16   0.944   1.278   0.138
H17   -4.060  -0.232  -1.952
H18   -5.073  0.219   -0.578
H19   -4.426  -1.431  -0.693
H20   -2.180  -0.427  2.304
H21   -3.324  -1.593  1.607
H22   -3.879  0.005   2.141
H23   -0.661  -1.121  0.077
H24   -1.992  -2.083  -0.572
H25   -0.762  1.521   -1.811
H26   0.316   0.937   -3.084
H27   2.256   -0.657  -2.306
H28   4.082   -0.825  -0.648
H29   1.883   1.688   2.030
H30   0.061   1.865   0.359

Angles: C1–P2–C3 100°, C1–P2–C4 99°, C3–P2–C4 98°, P2–C4–S5 113°, C4–S5–C6 100°, S5–C6–C7 113°, C6–C7–C8 121°, C6–C7–C16 120°, C8–C7–C16 119°, C7–C8–C9 121°, C8–C9–C10 120°, C9–C10–C11 119°, C9–C10–C15 120°, C11–C10–C15 121°, C10–C11–F12 112°, C10–C11–F13 112°, C10–C11–F14 112°, F12–C11–F13 107°, F12–C11–F14 107°, F13–C11–F14 107°, C10–C15–C16 119°, C7–C16–C15 121°

CC(=O)O[C@@H]1C(=O)NC(=O)[C@@H]1CF

atom  x (Å)   y (Å)   z (Å)
C1    -3.204  -0.622  -0.039
C2    -1.795  -0.875  0.394
O3    -1.319  -1.936  0.702
O4    -1.078  0.273   0.387
C5    0.254   0.135   0.843
C6    0.800   1.523   1.165
O7    0.234   2.422   1.720
N8    2.117   1.525   0.740
C9    2.482   0.426   -0.016
O10   3.567   0.237   -0.497
C11   1.251   -0.462  -0.155
C12   0.795   -0.429  -1.599
F13   0.543   0.881   -1.971
H14   -3.649  0.141   0.596
H15   -3.206  -0.243  -1.059
H16   -3.771  -1.544  0.020
H17   0.261   -0.448  1.765
H18   2.734   2.306   0.893
H19   1.513   -1.490  0.092
H20   1.583   -0.816  -2.241
H21   -0.117  -1.005  -1.739

Angles: C1–C2–O3 127°, C1–C2–O4 111°, O3–C2–O4 123°, C2–O4–C5 114°, O4–C5–C6 108°, O4–C5–C11 116°, C6–C5–C11 105°, C5–C6–O7 128°, C5–C6–N8 106°, O7–C6–N8 126°, C6–N8–C9 115°, N8–C9–O10 126°, N8–C9–C11 107°, O10–C9–C11 127°, C5–C11–C9 104°, C5–C11–C12 115°, C9–C11–C12 109°, C11–C12–F13 109°

NC(N)C(=O)NCc1ccc(C(F)(F)F)cc1

atom  x (Å)   y (Å)   z (Å)
N1    -2.403  -0.038  3.371
C2    -1.006  -0.418  3.383
N3    -0.103  0.709   3.553
C4    -0.724  -1.151  2.065
O5    -1.573  -1.862  1.545
N6    0.521   -0.983  1.587
C7    0.967   -1.617  0.364
C8    0.815   -0.726  -0.843
C9    1.931   -0.253  -1.526
C10   1.787   0.576   -2.634
C11   0.516   0.933   -3.059
C12   0.349   1.864   -4.222
F13   -0.759  1.598   -4.922
F14   0.254   3.142   -3.822
F15   1.381   1.801   -5.069
C16   -0.611  0.468   -2.384
C17   -0.460  -0.360  -1.283
H18   -2.930  -0.748  2.876
H19   -2.770  0.036   4.310
H20   -0.757  -1.140  4.170
H21   -0.028  0.955   4.530
H22   -0.506  1.510   3.078
H23   1.078   -0.284  2.054
H24   2.010   -1.908  0.481
H25   0.367   -2.518  0.241
H26   2.921   -0.537  -1.195
H27   2.656   0.937   -3.163
H28   -1.596  0.742   -2.729
H29   -1.327  -0.734  -0.756

Angles: N1–C2–N3 113°, N1–C2–C4 107°, N3–C2–C4 111°, C2–C4–O5 121°, C2–C4–N6 115°, O5–C4–N6 124°, C4–N6–C7 122°, N6–C7–C8 113°, C7–C8–C9 121°, C7–C8–C17 120°, C9–C8–C17 119°, C8–C9–C10 121°, C9–C10–C11 119°, C10–C11–C12 120°, C10–C11–C16 120°, C12–C11–C16 120°, C11–C12–F13 112°, C11–C12–F14 112°, C11–C12–F15 112°, F13–C12–F14 107°, F13–C12–F15 107°, F14–C12–F15 107°, C11–C16–C17 120°, C8–C17–C16 120°

CCc1ccc(COC)s1

atom  x (Å)   y (Å)   z (Å)
C1    0.193   2.336   2.417
C2    -0.541  2.599   1.103
C3    -0.596  1.396   0.213
C4    -1.679  0.621   -0.093
C5    -1.357  -0.478  -0.938
C6    -0.035  -0.522  -1.275
C7    0.663   -1.519  -2.146
O8    1.745   -2.167  -1.508
C9    1.326   -2.967  -0.423
S10   0.826   0.778   -0.544
H11   1.223   2.037   2.233
H12   -0.294  1.536   2.973
H13   0.204   3.231   3.038
H14   -1.569  2.904   1.306
H15   -0.066  3.428   0.577
H16   -2.670  0.833   0.281
H17   -2.073  -1.207  -1.288
H18   -0.079  -2.252  -2.485
H19   1.094   -1.037  -3.022
H20   0.617   -3.733  -0.754
H21   2.214   -3.449  -0.024
H22   0.856   -2.368  0.360

Angles: C1–C2–C3 113°, C2–C3–C4 128°, C2–C3–S10 121°, C4–C3–S10 111°, C3–C4–C5 113°, C4–C5–C6 113°, C5–C6–C7 128°, C5–C6–S10 111°, C7–C6–S10 121°, C6–C7–O8 114°, C7–O8–C9 112°, C3–S10–C6 93°